# Reaction thermochemistry, calculated (isolated molecules, 298.15 K, ±2 to 5 kJ/mol)

reaction: heat of reaction (kJ/mol); Gibbs energy of reaction (kJ/mol)
CCP(C)C1CC1 + [H][H] = CCCP(C)CC: -145; -114
CCP(C)C1CC1 + ClCl = CCP(C)C1(Cl)CC1 + Cl: -127; -123
CCP(C)C1CC1 + ClCl = CCP(CCl)C1CC1 + Cl: -115; -113
CCP(C)C1CC1 + [H][H] = CCP(C)C(C)C: -147; -114
CCP(C)C1CC1 + C = CC + CP(C)C1CC1: 7; 3
CCP(C)c1ccc(O)cc1S + O[N+](=O)[O-] = CCP(C)c1ccc(O)c([N+](=O)[O-])c1S + O: -117; -108
CCP(C)c1ccc(O)cc1S + ClCl = CP(CCCl)c1ccc(O)cc1S + Cl: -119; -117
CCP(C)c1ccc(O)cc1S + O[N+](=O)[O-] = CCP(C)c1c(S)cc(O)cc1[N+](=O)[O-] + O: -102; -94
CCP(C)c1ccc(O)cc1S + ClCl = CC(Cl)P(C)c1ccc(O)cc1S + Cl: -126; -121
CCP(C)c1ccc(O)cc1S + ClCl = CCP(C)c1c(S)cc(O)cc1Cl + Cl: -109; -106
CCP(C)c1ccc(O)cc1S + C = CC + CP(C)c1ccc(O)cc1S: 8; 5
CCP(C)c1ccc(O)cc1S + ClCl = CCP(C)c1cc(Cl)c(O)cc1S + Cl: -127; -123
CCP(C)c1nn[nH]n1 + ClCl = CC(Cl)P(C)c1nn[nH]n1 + Cl: -125; -120
CCP(C)c1nn[nH]n1 + ClCl = CCP(CCl)c1nn[nH]n1 + Cl: -112; -108
CCP(C)c1nn[nH]n1 + C = CC + CP(C)c1nn[nH]n1: 7; 3
CCP(C)c1nonc1C(=O)c1ccc(O)cn1 + ClCl = CCP(CCl)c1nonc1C(=O)c1ccc(O)cn1 + Cl: -109; -105
CCP(C)c1nonc1C(=O)c1ccc(O)cn1 + ClCl = CCP(C)c1nonc1C(=O)c1ncc(O)cc1Cl + Cl: -103; -99
CCP(C)c1nonc1C(=O)c1ccc(O)cn1 + O[N+](=O)[O-] = CCP(C)c1nonc1C(=O)c1ncc(O)cc1[N+](=O)[O-] + O: -98; -90
CCP(C)c1nonc1C(=O)c1ccc(O)cn1 + O[N+](=O)[O-] = CCP(C)c1nonc1C(=O)c1cc([N+](=O)[O-])c(O)cn1 + O: -124; -114
CCP(C)c1nonc1C(=O)c1ccc(O)cn1 + [H][H] = CCP(C)c1nonc1C(O)c1ccc(O)cn1: -80; -42
CCP(C)c1nonc1C(=O)c1ccc(O)cn1 + ClCl = CP(CCCl)c1nonc1C(=O)c1ccc(O)cn1 + Cl: -117; -114
CCP(C)c1nonc1C(=O)c1ccc(O)cn1 + C#N = CCP(C)c1nonc1C(O)(C#N)c1ccc(O)cn1: -44; 4
CCP(C)c1nonc1C(=O)c1ccc(O)cn1 + ClCl = CCP(C)c1nonc1C(=O)c1ccc(O)c(Cl)n1 + Cl: -135; -131
CCP(CC)c1cc(C=NO)c(NN)c(NO)c1F + C = C=NO + CCP(CC)c1cc(C)c(NN)c(NO)c1F: 46; 33
CCP(CC)c1cc(C=NO)c(NN)c(NO)c1F + C = CC + CCP(C)c1cc(C=NO)c(NN)c(NO)c1F: 13; 9
CCP(CC)c1cc(C=NO)c(NN)c(NO)c1F + ClCl = CCP(CCCl)c1cc(C=NO)c(NN)c(NO)c1F + Cl: -112; -108
CCP(CC)c1cc(C=NO)c(NN)c(NO)c1F + ClCl = CCP(CC)c1c(F)c(NO)c(NN)c(C=NO)c1Cl + Cl: -97; -93
CCP(CC)c1cc(C=NO)c(NN)c(NO)c1F + [H][H] = CCP(CC)c1cc(CNO)c(NN)c(NO)c1F: -45; -7
CCP(CC)c1cc(C=NO)c(NN)c(NO)c1F + O[N+](=O)[O-] = CCP(CC)c1c(F)c(NO)c(NN)c(C=NO)c1[N+](=O)[O-] + O: -77; -73
CCP(CC)c1cc(C=NO)c(NN)c(NO)c1F + ClCl = CCP(c1cc(C=NO)c(NN)c(NO)c1F)C(C)Cl + Cl: -109; -105
CCP(C[N+](=O)[O-])c1cccc2nn(P(C)C)nc12 + 3 [H][H] = CCP(CN)c1cccc2nn(P(C)C)nc12 + 2 O: -421; -409
CCP(C[N+](=O)[O-])c1cccc2nn(P(C)C)nc12 + ClCl = CCP(C[N+](=O)[O-])c1ccc(Cl)c2nn(P(C)C)nc12 + Cl: -119; -116
CCP(C[N+](=O)[O-])c1cccc2nn(P(C)C)nc12 + O[N+](=O)[O-] = CCP(C[N+](=O)[O-])c1cc([N+](=O)[O-])cc2nn(P(C)C)nc12 + O: -123; -116
CCP(C[N+](=O)[O-])c1cccc2nn(P(C)C)nc12 + C = CC + CP(C[N+](=O)[O-])c1cccc2nn(P(C)C)nc12: 6; 2
CCP(C[N+](=O)[O-])c1cccc2nn(P(C)C)nc12 + ClCl = CP(C)n1nc2cccc(P(CCCl)C[N+](=O)[O-])c2n1 + Cl: -115; -113
CCP(C[N+](=O)[O-])c1cccc2nn(P(C)C)nc12 + ClCl = CC(Cl)P(C[N+](=O)[O-])c1cccc2nn(P(C)C)nc12 + Cl: -114; -113
CCP(C[N+](=O)[O-])c1cccc2nn(P(C)C)nc12 + ClCl = CCP(C[N+](=O)[O-])c1c(Cl)ccc2nn(P(C)C)nc12 + Cl: -110; -107
CCP(C[N+](=O)[O-])c1cccc2nn(P(C)C)nc12 + O[N+](=O)[O-] = CCP(C[N+](=O)[O-])c1ccc([N+](=O)[O-])c2nn(P(C)C)nc12 + O: -107; -101